# Proton affinities of CC(=O)NC1CCC1F (calculated, gas phase, 298.15 K, machine-learned potential, ±0.02 eV)

| ion formed | atom | proton affinity (eV) |
| --- | --- | --- |
| CC(=[OH+])NC1CCC1F | O | 9.327 |